Computed conformers (isolated molecules, atoms numbered as in the SMILES, hydrogens last, from a machine-learned potential, ±0.4 kJ/mol)

C=CCCBc1ccccc1

conformer: shape | energy above the lowest (kJ/mol)
- 1: C1-C2-C3-C4 -114°; C2-C3-C4-B5 66°; C3-C4-B5-C6 -147°; C4-B5-C6-C7 4° | 0.0
- 2: C1-C2-C3-C4 -120°; C2-C3-C4-B5 -65°; C3-C4-B5-C6 163°; C4-B5-C6-C7 -4° | 0.2
- 3: C1-C2-C3-C4 -119°; C2-C3-C4-B5 -178°; C3-C4-B5-C6 -164°; C4-B5-C6-C7 0° | 0.4
- 4: C1-C2-C3-C4 -119°; C2-C3-C4-B5 58°; C3-C4-B5-C6 76°; C4-B5-C6-C7 7° | 3.9

CC(=O)NC1=C[C@H]2C=CC[C@@H]1C2

- 1: C1-C2-N4-C5 176°; C2-N4-C5-C6 1° | 0.0
- 2: C1-C2-N4-C5 177°; C2-N4-C5-C6 -168° | 2.4
- 3: C1-C2-N4-C5 -3°; C2-N4-C5-C6 -15° | 6.1
- 4: C1-C2-N4-C5 5°; C2-N4-C5-C6 136° | 10.9

C#C[C@H]1C[C@H](N)OC1=O

- 1: C4-C5-N6-H15 179° | 0.0
- 2: C4-C5-N6-H15 -175° | 4.8
- 3: C4-C5-N6-H15 -173° | 10.5
- 4: C4-C5-N6-H15 -3° | 16.9

C#C[C@H]1C[C@@H](N)OC1=O

- 1: C4-C5-N6-H15 58° | 0.0
- 2: C4-C5-N6-H15 -131° | 17.3

CC(C)(C)c1nncc(S(=O)(=O)c2nc3c(s2)CCCS3)n1

- 1: C1-C2-C5-N6 4°; C8-C9-S10-O11 -114°; C9-S10-C13-N14 -64° | 0.0
- 2: C1-C2-C5-N6 -60°; C8-C9-S10-O11 17°; C9-S10-C13-N14 -62° | 1.0
- 3: C1-C2-C5-N6 177°; C8-C9-S10-O11 13°; C9-S10-C13-N14 -64° | 1.1
- 4: C1-C2-C5-N6 -76°; C8-C9-S10-O11 -41°; C9-S10-C13-N14 -83° | 9.0

CC(C)CN(C)[C@H]1CCCN[C@]2(F)S[C@H]3CCO[C@@H]3[C@]12C

- 1: C1-C2-C4-N5 -53°; C2-C4-N5-C6 -68°; C4-N5-C7-C8 73° | 0.0
- 2: C1-C2-C4-N5 -168°; C2-C4-N5-C6 -147°; C4-N5-C7-C8 74° | 2.5
- 3: C1-C2-C4-N5 55°; C2-C4-N5-C6 55°; C4-N5-C7-C8 -57° | 4.8
- 4: C1-C2-C4-N5 178°; C2-C4-N5-C6 54°; C4-N5-C7-C8 -58° | 14.2
- 5: C1-C2-C4-N5 -172°; C2-C4-N5-C6 79°; C4-N5-C7-C8 -31° | 15.3